Conformers of C=C[C@H](N/C=C\CC(=O)O)B(O)O (calculated, isolated molecules, atoms numbered as in the SMILES, hydrogens last, from a machine-learned potential, ±0.1 kcal/mol):

conformer: shape | ΔE (kcal/mol)
1: C1-C2-C3-N4 -122°; C2-C3-N4-C5 70°; C3-N4-C5-C6 -160°; C5-C6-C7-C8 71°; C6-C7-C8-O9 -82°; hydrogen bond N4-H···O9 2.07 Å | 0.00
2: C1-C2-C3-N4 -136°; C2-C3-N4-C5 71°; C3-N4-C5-C6 -161°; C5-C6-C7-C8 72°; C6-C7-C8-O9 -82°; hydrogen bond N4-H···O9 2.09 Å | 0.11
3: C1-C2-C3-N4 -133°; C2-C3-N4-C5 57°; C3-N4-C5-C6 163°; C5-C6-C7-C8 -72°; C6-C7-C8-O9 82°; hydrogen bond N4-H···O9 2.07 Å | 0.12